# Electron affinities of radicals (calculated, gas phase, 298.15 K, ±0.02 eV)

radical,anion,electron affinity (eV)
COC1CCN([NH])CC1,COC1CCN([NH-])CC1,0.241
Nc1cc(C[O])n[nH]1,Nc1cc(C[O-])n[nH]1,1.890
[NH]c1cc(CO)n[nH]1,[NH-]c1cc(CO)n[nH]1,1.896
C[C](CCO)C(C)=O,CC(=O)[C-](C)CCO,1.938
[CH2]C(=O)C(C)CCO,[CH2-]C(=O)C(C)CCO,2.399
NC1=CC(CO)=N[N]1,Nc1cc(CO)n[n-]1,2.506
COC(=O)NC([NH])=O,COC(=O)NC([NH-])=O,3.086
N#C[CH]C(=O)C=CCF,N#C[CH-]C(=O)C=CCF,3.167
COC(=O)[N]C(N)=O,COC(=O)[N-]C(N)=O,3.659